**Proton affinities of C#Cc1ccc2ccc(SC)cc2n1, computed (isolated molecules, 298.15 K, machine-learned potential, ±0.6 kcal/mol)**

ion formed: atom | proton affinity (kcal/mol)
C#Cc1ccc2ccc(SC)cc2[nH+]1: N | 230.9
C#Cc1ccc2ccc([SH+]C)cc2n1: S | 199.8